Conformers of O=C(C[C@@H]1CCCCCN1)[C@@H]1C[C@@H]2CCCN[C@@H]2CCS1, computed (isolated molecules, atoms numbered as in the SMILES, hydrogens last, ±0.1 kcal/mol)

conformer  shape                                                                                           relative energy (kcal/mol)
1          O1-C2-C3-C4 13°; C2-C3-C4-C5 -177°; O1-C2-C11-C12 27°; C12 on C13 axial; C19 on C18 equatorial  0.00
2          O1-C2-C3-C4 48°; C2-C3-C4-C5 -174°; O1-C2-C11-C12 14°; C12 on C13 axial; C19 on C18 equatorial  4.95
3          O1-C2-C3-C4 22°; C2-C3-C4-C5 61°; O1-C2-C11-C12 30°; hydrogen bond N10-H···O1 2.21 Å            5.36
4          O1-C2-C3-C4 24°; C2-C3-C4-C5 61°; O1-C2-C11-C12 29°; hydrogen bond N10-H···O1 2.20 Å            6.07
5          O1-C2-C3-C4 -11°; C2-C3-C4-C5 -66°; O1-C2-C11-C12 33°                                           6.20